Bond dissociation enthalpy by substituent (computed, isolated molecules, 298.15 K, ±0.6 kcal/mol):

substituent	molecule	product	bond dissociation enthalpy (kcal/mol)
methylthio	CSc1cccc(C2CC2)c1	CSc1[c]c(C2CC2)ccc1 + [H]	110.5
tert-butyl	CC(C)(C)c1cccc(C2CC2)c1	CC(C)(C)c1[c]c(C2CC2)ccc1 + [H]	110.6
dimethylamino	CN(C)c1cccc(C2CC2)c1	CN(C)c1[c]c(C2CC2)ccc1 + [H]	110.7
carbamoyl	NC(=O)c1cccc(C2CC2)c1	NC(=O)c1[c]c(C2CC2)ccc1 + [H]	110.7
cyclopropyl	c1cc(C2CC2)cc(C2CC2)c1	[c]1c(C2CC2)cccc1C1CC1 + [H]	111.5
isopropyl	CC(C)c1cccc(C2CC2)c1	CC(C)c1[c]c(C2CC2)ccc1 + [H]	111.9
ethyl	CCc1cccc(C2CC2)c1	CCc1[c]c(C2CC2)ccc1 + [H]	111.9
methyl	Cc1cccc(C2CC2)c1	Cc1[c]c(C2CC2)ccc1 + [H]	111.9
phenyl	c1ccc(-c2cccc(C3CC3)c2)cc1	[c]1c(-c2ccccc2)cccc1C1CC1 + [H]	111.9
aminomethyl	NCc1cccc(C2CC2)c1	NCc1[c]c(C2CC2)ccc1 + [H]	111.9
H	c1ccc(C2CC2)cc1	[c]1ccccc1C1CC1 + [H]	112.0
mercapto	Sc1cccc(C2CC2)c1	Sc1[c]c(C2CC2)ccc1 + [H]	112.2
acetyl	CC(=O)c1cccc(C2CC2)c1	CC(=O)c1[c]c(C2CC2)ccc1 + [H]	112.2
benzyl	c1ccc(Cc2cccc(C3CC3)c2)cc1	[c]1c(Cc2ccccc2)cccc1C1CC1 + [H]	112.3
vinyl	C=Cc1cccc(C2CC2)c1	C=Cc1[c]c(C2CC2)ccc1 + [H]	112.3
acetamido	CC(=O)Nc1cccc(C2CC2)c1	CC(=O)Nc1[c]c(C2CC2)ccc1 + [H]	112.4
acetoxy	CC(=O)Oc1cccc(C2CC2)c1	CC(=O)Oc1[c]c(C2CC2)ccc1 + [H]	112.7
amino	Nc1cccc(C2CC2)c1	Nc1[c]c(C2CC2)ccc1 + [H]	112.7
methoxy	COc1cccc(C2CC2)c1	COc1[c]c(C2CC2)ccc1 + [H]	112.8
hydroxymethyl	OCc1cccc(C2CC2)c1	OCc1[c]c(C2CC2)ccc1 + [H]	112.8
formyl	O=Cc1cccc(C2CC2)c1	O=Cc1[c]c(C2CC2)ccc1 + [H]	112.9
hydroxy	Oc1cccc(C2CC2)c1	Oc1[c]c(C2CC2)ccc1 + [H]	113.0
methoxycarbonyl	COC(=O)c1cccc(C2CC2)c1	COC(=O)c1[c]c(C2CC2)ccc1 + [H]	113.1
carboxy	O=C(O)c1cccc(C2CC2)c1	O=C(O)c1[c]c(C2CC2)ccc1 + [H]	113.3
ethynyl	C#Cc1cccc(C2CC2)c1	C#Cc1[c]c(C2CC2)ccc1 + [H]	113.3
bromo	Brc1cccc(C2CC2)c1	Brc1[c]c(C2CC2)ccc1 + [H]	113.4
trifluoromethyl	FC(F)(F)c1cccc(C2CC2)c1	FC(F)(F)c1[c]c(C2CC2)ccc1 + [H]	113.5
methylsulfonyl	CS(=O)(=O)c1cccc(C2CC2)c1	CS(=O)(=O)c1[c]c(C2CC2)ccc1 + [H]	113.8
chloro	Clc1cccc(C2CC2)c1	Clc1[c]c(C2CC2)ccc1 + [H]	113.8
cyano	N#Cc1cccc(C2CC2)c1	N#Cc1[c]c(C2CC2)ccc1 + [H]	113.9
fluoro	Fc1cccc(C2CC2)c1	Fc1[c]c(C2CC2)ccc1 + [H]	114.7
nitro	O=[N+]([O-])c1cccc(C2CC2)c1	O=[N+]([O-])c1[c]c(C2CC2)ccc1 + [H]	114.9